Calculated conformers (gas phase, atoms numbered as in the SMILES, hydrogens last, from a machine-learned potential, ±0.1 kcal/mol)

**NC(=O)[C@]12CC[C@@H]1CCS[C@H]2Sc1cccc2cnncc12**

conformer	shape	ΔE (kcal/mol)
1	H23-N1-C2-O3 -8°; N1-C2-C4-C5 -86°; S10-C11-S12-C13 -77°; C11-S12-C13-C14 106°; C2 on C4 axial; C5 on C4 equatorial; C6 on C7 equatorial; S12 on C11 axial	0.00
2	H23-N1-C2-O3 6°; N1-C2-C4-C5 -168°; S10-C11-S12-C13 -52°; C11-S12-C13-C14 -83°; C2 on C4 axial; C5 on C4 equatorial; C6 on C7 equatorial; S12 on C11 axial	0.96
3	H23-N1-C2-O3 -170°; N1-C2-C4-C5 171°; S10-C11-S12-C13 -159°; C11-S12-C13-C14 -1°; C2 on C4 axial; C5 on C4 equatorial; C6 on C7 equatorial; S12 on C11 axial	1.12
4	H23-N1-C2-O3 -10°; N1-C2-C4-C5 -83°; S10-C11-S12-C13 -167°; C11-S12-C13-C14 45°; C2 on C4 axial; C5 on C4 equatorial; C6 on C7 equatorial; S12 on C11 axial	1.78

**NC(=O)[C@]12CC[C@@H]1CCS[C@@H]2Sc1cccc2cnncc12**

conformer	shape	ΔE (kcal/mol)
1	H23-N1-C2-O3 -161°; N1-C2-C4-C5 166°; S10-C11-S12-C13 176°; C11-S12-C13-C14 107°; C2 on C4 axial; C5 on C4 equatorial; C6 on C7 equatorial; S12 on C11 equatorial	0.00
2	H23-N1-C2-O3 -2°; N1-C2-C4-C5 -173°; S10-C11-S12-C13 85°; C11-S12-C13-C14 -107°; C2 on C4 axial; C5 on C4 equatorial; C6 on C7 equatorial; S12 on C11 equatorial	0.90
3	H23-N1-C2-O3 -12°; N1-C2-C4-C5 169°; S10-C11-S12-C13 -72°; C11-S12-C13-C14 -93°; C2 on C4 axial; C5 on C4 equatorial; C6 on C7 equatorial; S12 on C11 equatorial	1.10
4	H23-N1-C2-O3 -175°; N1-C2-C4-C5 -178°; S10-C11-S12-C13 75°; C11-S12-C13-C14 78°; C2 on C4 axial; C5 on C4 equatorial; C6 on C7 equatorial; S12 on C11 equatorial	1.74
5	H23-N1-C2-O3 -170°; N1-C2-C4-C5 177°; S10-C11-S12-C13 69°; C11-S12-C13-C14 80°; C2 on C4 axial; C5 on C4 equatorial; C6 on C7 equatorial; S12 on C11 equatorial	1.79

**CN(C)[C@H]1NCN[C@H]2CCCC[C@]21C(N)=O**

conformer	shape	ΔE (kcal/mol)
1	C1-N2-C4-N5 -36°; C12-C13-C14-N15 55°; C13-C14-N15-H37 28°; N2 on C4 equatorial; C9 on C8 equatorial; C12 on C13 axial; C14 on C13 equatorial; N7 on C8 axial; C14 on C13 axial; C4 on C13 equatorial; hydrogen bond N15-H···N2 2.05 Å	0.00
2	C1-N2-C4-N5 96°; C12-C13-C14-N15 55°; C13-C14-N15-H37 170°; N2 on C4 equatorial; C9 on C8 equatorial; C12 on C13 axial; C14 on C13 equatorial; N7 on C8 axial; C14 on C13 axial; C4 on C13 equatorial; hydrogen bond N15-H···N2 2.06 Å	2.33
3	C1-N2-C4-N5 -42°; C12-C13-C14-N15 -171°; C13-C14-N15-H37 -170°; N2 on C4 equatorial; C9 on C8 equatorial; C12 on C13 axial; C14 on C13 equatorial; N7 on C8 axial; C14 on C13 axial; C4 on C13 equatorial	3.43
4	C1-N2-C4-N5 -34°; C12-C13-C14-N15 48°; C13-C14-N15-H37 169°; hydrogen bond N15-H···N2 2.14 Å	6.26
5	C1-N2-C4-N5 63°; C12-C13-C14-N15 176°; C13-C14-N15-H37 179°	7.44

**CN(C)[C@H]1NCN[C@H]2CCCC[C@@]21C(N)=O**

conformer	shape	ΔE (kcal/mol)
1	C1-N2-C4-N5 91°; C12-C13-C14-N15 -30°; C13-C14-N15-H37 -19°; N2 on C4 equatorial; C9 on C8 equatorial; C12 on C13 equatorial; C14 on C13 axial; N7 on C8 equatorial; C14 on C13 axial; C4 on C13 equatorial; hydrogen bond N7-H···O16 2.20 Å	0.00
2	C1-N2-C4-N5 130°; C12-C13-C14-N15 -58°; C13-C14-N15-H37 -20°; N2 on C4 equatorial; C9 on C8 equatorial; C12 on C13 equatorial; C14 on C13 axial; N7 on C8 equatorial; C14 on C13 axial; C4 on C13 equatorial; hydrogen bond N7-H···O16 2.25 Å; hydrogen bond N15-H···N2 2.06 Å	0.33
3	C1-N2-C4-N5 -77°; C12-C13-C14-N15 -179°; C13-C14-N15-H37 171°; N2 on C4 equatorial; C9 on C8 equatorial; C12 on C13 equatorial; C14 on C13 axial; N7 on C8 equatorial; C14 on C13 axial; C4 on C13 equatorial; hydrogen bond N15-H···N5 1.98 Å	1.58
4	C1-N2-C4-N5 -172°; C12-C13-C14-N15 160°; C13-C14-N15-H37 -174°; N2 on C4 equatorial; C9 on C8 equatorial; C12 on C13 equatorial; C14 on C13 axial; N7 on C8 equatorial; C14 on C13 axial; C4 on C13 equatorial; hydrogen bond N15-H···N7 1.98 Å	1.69

**CN(C)[C@H]1NCN[C@@H]2CCCC[C@]21C(N)=O**

conformer	shape	ΔE (kcal/mol)
1	C1-N2-C4-N5 46°; C12-C13-C14-N15 -165°; C13-C14-N15-H37 177°; hydrogen bond N15-H···N7 2.01 Å	0.00
2	C1-N2-C4-N5 -45°; C12-C13-C14-N15 -133°; C13-C14-N15-H37 -10°; hydrogen bond N15-H···N7 1.98 Å	1.28
3	C1-N2-C4-N5 -57°; C12-C13-C14-N15 -126°; C13-C14-N15-H37 -17°; hydrogen bond N15-H···N7 2.00 Å	1.44
4	C1-N2-C4-N5 -38°; C12-C13-C14-N15 54°; C13-C14-N15-H37 17°	1.99
5	C1-N2-C4-N5 -41°; C12-C13-C14-N15 51°; C13-C14-N15-H37 174°	4.12

**CN(C)[C@H]1NCN[C@@H]2CCCC[C@@]21C(N)=O**

conformer	shape	ΔE (kcal/mol)
1	C1-N2-C4-N5 23°; C12-C13-C14-N15 164°; C13-C14-N15-H37 32°; N2 on C4 axial; C9 on C8 equatorial; C12 on C13 axial; C14 on C13 equatorial; N7 on C8 axial; C14 on C13 axial; C4 on C13 equatorial; hydrogen bond N15-H···N2 2.27 Å	0.00
2	C1-N2-C4-N5 145°; C12-C13-C14-N15 163°; C13-C14-N15-H37 32°; N2 on C4 axial; C9 on C8 equatorial; C12 on C13 axial; C14 on C13 equatorial; N7 on C8 axial; C14 on C13 axial; C4 on C13 equatorial; hydrogen bond N15-H···N2 2.29 Å	0.36
3	C1-N2-C4-N5 -41°; C12-C13-C14-N15 -47°; C13-C14-N15-H37 -30°; hydrogen bond N15-H···N2 2.27 Å	1.03
4	C1-N2-C4-N5 166°; C12-C13-C14-N15 -51°; C13-C14-N15-H37 9°; N2 on C4 axial; C9 on C8 equatorial; C12 on C13 axial; C14 on C13 equatorial; N7 on C8 axial; C14 on C13 axial; C4 on C13 equatorial	4.92
5	C1-N2-C4-N5 -52°; C12-C13-C14-N15 176°; C13-C14-N15-H37 23°; hydrogen bond N15-H···N5 2.24 Å	5.15